Tautomeric equilibria (calculated, gas phase, 298.15 K, machine-learned potential, ±2 kJ/mol):

tautomer A,tautomer B,ΔH (A to B) (kJ/mol),ΔG (A to B) (kJ/mol),B at equilibrium (%)
C#CCN=C(O)C(=N)C(O)O,C#CCNC(=O)C(N)C(=O)O,-152,-151,>99
C#CCN=C(O)C(N)C(=O)O,C#CCNC(=O)C(N)C(=O)O,-51,-51,>99
C#CCNC(O)C(=N)C(=O)O,C#CCNC(=O)C(N)C(=O)O,-101,-103,>99
C#CCNC(=O)C(=N)C(O)O,C#CCNC(=O)C(N)C(=O)O,-95,-92,>99
C#CCN=C(O)C(N)C(C)C,C#CCNC(=O)C(N)C(C)C,-54,-56,>99
C#CCNC(O)C(=N)C(C)C,C#CCNC(=O)C(N)C(C)C,-95,-97,>99
C#CCNC(O)=C(N)C(C)C,C#CCNC(=O)C(N)C(C)C,-105,-104,>99
C#CCNC(O)C(N)=C(C)C,C#CCNC(=O)C(N)C(C)C,-103,-102,>99